# Computed conformers of COC/C=C/C=N\c1ccc(Cl)cc1 (isolated molecules, atoms numbered as in the SMILES, hydrogens last, from a machine-learned potential, ±0.4 kJ/mol)

conformer: shape, relative energy (kJ/mol)
- 1: C1-O2-C3-C4 -180°; O2-C3-C4-C5 0°; C4-C5-C6-N7 180°; C6-N7-C8-C9 93°, 0.00
- 2: C1-O2-C3-C4 -82°; O2-C3-C4-C5 -7°; C4-C5-C6-N7 -177°; C6-N7-C8-C9 97°, 2.39
- 3: C1-O2-C3-C4 71°; O2-C3-C4-C5 -124°; C4-C5-C6-N7 -179°; C6-N7-C8-C9 93°, 2.60
- 4: C1-O2-C3-C4 177°; O2-C3-C4-C5 130°; C4-C5-C6-N7 -180°; C6-N7-C8-C9 97°, 2.91
- 5: C1-O2-C3-C4 80°; O2-C3-C4-C5 127°; C4-C5-C6-N7 -178°; C6-N7-C8-C9 100°, 8.62